## Computed heats of reaction (isolated molecules, 298.15 K, machine-learned potential, ±0.8 kcal/mol)

| reaction | heat of reaction (kcal/mol) | Gibbs energy of reaction (kcal/mol) | log10 K |
| --- | --- | --- | --- |
| CC(=O)c1cc2ccc(C(F)(F)F)cc2o1 + methane, C = acetaldehyde, CC=O + Cc1cc2ccc(C(F)(F)F)cc2o1 | 7.1 | 4.9 | -3.6 |
| CC(=O)c1cc2ccc(C(F)(F)F)cc2o1 + chlorine, ClCl = O=C(CCl)c1cc2ccc(C(F)(F)F)cc2o1 + hydrogen chloride, Cl | -23.1 | -22.0 | 16.2 |
| CC(=O)c1cc2ccc(C)cc2o1 + methanol, CO = COC(C)(O)c1cc2ccc(C)cc2o1 | -6.7 | 6.7 | -4.9 |
| CC(=O)c1cc2ccc(C)cc2o1 + methane, C = acetaldehyde, CC=O + Cc1ccc2cc(C)oc2c1 | 8.3 | 6.2 | -4.5 |